Bond lengths and angles (computed, gas phase, atoms numbered as in the SMILES, hydrogens last)

O=S(=O)([C@@H]1CC[C@@H]2[C@H]1CCC[C@@H]1CCCCC[C@@H]12)[C@H]1CSCN1

bond: length (Å)
- O1=S2: 1.439
- S2=O3: 1.439
- S2-C4: 1.779
- C4-C5: 1.540
- C5-C6: 1.532
- C6-C7: 1.536
- C7-C8: 1.546
- C8-C9: 1.525
- C9-C10: 1.528
- C10-C11: 1.528
- C11-C12: 1.531
- C12-C13: 1.535
- C13-C14: 1.532
- C14-C15: 1.531
- C15-C16: 1.533
- C16-C17: 1.528
- C17-C18: 1.540
- S2-C19: 1.804
- C19-C20: 1.554
- C20-S21: 1.810
- S21-C22: 1.826
- C22-N23: 1.451
- C8-C4: 1.552
- C18-C12: 1.544
- N23-C19: 1.453
- C18-C7: 1.541

angle: value (degrees)
- O1-S2-O3: 119.0
- O1-S2-C4: 109.3
- O1-S2-C19: 106.9
- O3-S2-C4: 108.5
- O3-S2-C19: 107.4
- C4-S2-C19: 104.7
- S2-C4-C5: 111.9
- S2-C4-C8: 108.2
- C5-C4-C8: 107.6
- C4-C5-C6: 104.6
- C5-C6-C7: 106.5
- C6-C7-C8: 102.7
- C6-C7-C18: 114.2
- C8-C7-C18: 118.0

O=S(=O)([C@@H]1CC[C@H]2[C@@H]3CCCCC[C@H]3CCC[C@H]21)[C@H]1CSCN1

bond: length (Å)
- O1=S2: 1.440
- S2=O3: 1.436
- S2-C4: 1.773
- C4-C5: 1.527
- C5-C6: 1.524
- C6-C7: 1.531
- C7-C8: 1.530
- C8-C9: 1.534
- C9-C10: 1.530
- C10-C11: 1.523
- C11-C12: 1.522
- C12-C13: 1.530
- C13-C14: 1.533
- C14-C15: 1.533
- C15-C16: 1.525
- C16-C17: 1.526
- C17-C18: 1.529
- S2-C19: 1.789
- C19-C20: 1.534
- C20-S21: 1.819
- S21-C22: 1.852
- C22-N23: 1.445
- C18-C4: 1.553
- N23-C19: 1.451
- C18-C7: 1.559
- C14-C8: 1.553

angle: value (degrees)
- O1-S2-O3: 119.6
- O1-S2-C4: 108.4
- O1-S2-C19: 106.7
- O3-S2-C4: 109.5
- O3-S2-C19: 107.1
- C4-S2-C19: 104.5
- S2-C4-C5: 113.9
- S2-C4-C18: 109.2
- C5-C4-C18: 107.2
- C4-C5-C6: 102.0
- C5-C6-C7: 103.5
- C6-C7-C8: 114.8
- C6-C7-C18: 104.6
- C8-C7-C18: 115.2